Computed positions (Å) and forces (eV/Å, ±0.009), one bond to hydrogen stretched or pressed. Atoms in the order of the SMILES, hydrogens last

| molecule | bond | relaxed length (Å) | length (Å) | force on H, away from its neighbour (eV/Å) | energy above the relaxed shape (eV) |
| --- | --- | --- | --- | --- | --- |
| C[Si](C)(C)[C@@H]1C=CCC[C@H]1CF | C3–H17 | 1.090 | 1.199 | -2.625 | 0.158 |

C[Si](C)(C)[C@@H]1C=CCC[C@H]1CF

atom x y z Fx Fy Fz
C1 0.507 -0.123 2.433 -0.026 0.005 0.008
Si2 1.207 -0.758 0.823 -0.090 -0.005 0.002
C3 1.047 -2.621 0.756 -2.227 -0.667 0.251
C4 3.013 -0.285 0.712 -0.003 -0.022 -0.008
C5 0.324 -0.023 -0.685 -0.017 0.007 0.029
C6 0.541 1.461 -0.770 0.038 -0.020 -0.008
C7 -0.428 2.375 -0.662 -0.038 0.022 0.006
C8 -1.871 2.021 -0.458 0.000 0.019 -0.001
C9 -2.040 0.576 0.000 0.013 0.013 0.013
C10 -1.167 -0.390 -0.802 -0.015 0.003 -0.014
C11 -1.549 -0.393 -2.269 0.021 -0.016 -0.006
F12 -2.904 -0.668 -2.423 -0.009 -0.001 0.002
H13 -0.495 -0.511 2.625 0.028 0.002 -0.006
H14 0.454 0.967 2.437 -0.001 0.001 -0.002
H15 1.145 -0.429 3.264 0.002 -0.005 0.005
H16 1.624 -3.083 1.560 -0.099 -0.037 0.008
H17 -0.092 -2.975 0.878 2.500 0.756 -0.266
H18 1.422 -3.017 -0.190 -0.089 -0.040 0.001
H19 3.450 -0.599 -0.238 0.000 0.002 -0.001
H20 3.149 0.793 0.805 -0.004 0.000 0.003
H21 3.583 -0.761 1.511 0.007 0.001 0.006
H22 0.863 -0.486 -1.524 0.011 -0.009 -0.016
H23 1.561 1.797 -0.923 -0.011 -0.002 0.001
H24 -0.173 3.425 -0.744 0.006 -0.002 -0.001
H25 -2.423 2.193 -1.388 0.007 -0.007 0.013
H26 -2.317 2.694 0.277 0.010 -0.010 -0.013
H27 -3.084 0.276 -0.081 -0.009 -0.009 -0.002
H28 -1.763 0.504 1.052 0.000 -0.001 -0.010
H29 -1.334 -1.403 -0.425 0.003 0.001 0.002
H30 -0.997 -1.163 -2.810 -0.006 0.004 0.006
H31 -1.355 0.576 -2.731 -0.004 0.012 -0.002